# Conformers of OCOc1ccccn1, computed (gas phase, atoms numbered as in the SMILES, hydrogens last, from a machine-learned potential, ±0.1 kcal/mol)

conformer,shape,ΔE (kcal/mol)
1,H10-O1-C2-O3 72°; O1-C2-O3-C4 -70°; C2-O3-C4-C5 -174°; hydrogen bond O1-H···N9 2.15 Å,0.00
2,H10-O1-C2-O3 66°; O1-C2-O3-C4 179°; C2-O3-C4-C5 179°,4.20